# Computed geometry (isolated molecules, Å, at the energy minimum)

## CCO[C@]12C[C@H](F)CC[C@@H]1C[C@H](CN)C[C@H](P(C)C)C2, C16H31FNOP

51
CCO[C@]12C[C@H](F)CC[C@@H]1C[C@H](CN)C[C@H](P(C)C)C2
H 0.082 0.618 4.889
C 0.876 -0.456 3.216
O 0.106 0.312 2.311
C 0.950 3.332 0.873
C -2.062 0.041 -1.210
H -1.442 -1.586 -2.422
H 0.993 4.277 1.414
C 1.960 1.011 0.862
H 0.716 -0.984 5.292
H 3.031 2.852 1.131
H -1.168 3.338 0.516
H -4.784 -1.066 -2.817
C 0.261 -1.134 -1.155
H 1.480 -3.071 -4.178
C 2.848 -2.054 -1.789
P 1.105 -2.646 -1.828
H -1.764 0.754 -1.991
C 0.572 -1.024 0.346
C -1.836 0.730 0.136
H 3.227 -2.023 -0.768
C -1.248 -1.238 -1.408
C 0.164 -0.412 4.547
H 2.947 -1.062 -2.237
C 0.561 0.388 0.960
H -0.208 -2.665 -3.892
H -2.029 0.037 0.960
H 0.676 -0.279 -1.702
H 2.244 1.021 -0.195
H -1.646 -2.012 -0.742
H -2.571 1.534 0.234
H 3.468 -2.754 -2.348
H -0.053 1.507 -0.740
H 2.698 0.391 1.374
H 1.015 -1.377 -3.935
H 0.970 -1.489 2.867
H 1.878 -0.035 3.318
H -0.838 -0.829 4.459
F 2.010 2.411 2.784
C 0.815 -2.406 -3.628
C -3.548 -0.248 -1.405
H 1.165 3.549 -0.178
C -0.436 1.331 0.272
C -0.426 2.686 0.980
H 1.540 -1.480 0.569
C 2.056 2.433 1.385
H -3.857 -1.004 -0.679
H -0.706 2.555 2.024
H -0.171 -1.620 0.880
H -4.113 0.664 -1.178
N -3.820 -0.773 -2.743
H -3.688 -0.043 -3.432

Rotational constants (GHz): 0.372, 0.215, 0.177

## CCC(=O)/C=C/CF, C6H9FO

17
CCC(=O)/C=C/CF
C -0.047 -1.818 0.731
C 0.099 1.662 -0.725
H 0.069 1.318 -1.763
H 1.150 -0.821 -0.683
H 1.161 1.794 -0.495
H -0.102 -3.918 0.383
H -0.618 3.291 0.490
C -0.673 2.953 -0.542
C 0.320 -0.760 0.008
C 0.611 -3.148 0.681
O -1.348 0.666 0.894
H -0.273 3.734 -1.185
H -0.884 -1.717 1.413
H 1.013 -3.414 1.660
H -1.725 2.810 -0.781
F 1.655 -3.163 -0.224
C -0.408 0.532 0.138

Rotational constants (GHz): 5.868, 0.823, 0.732